Calculated enthalpies of isomers of C4H6N2O3S (gas phase, 298.15 K, from a machine-learned potential, ±0.2 kcal/mol)

| isomer | ΔH relative to the lowest isomer listed (kcal/mol) |
| --- | --- |
| C[S@](=O)/N=C/C=C/[N+](=O)[O-] | 0.0 |
| C[S@](=O)/N=C/C=C\[N+](=O)[O-] | 3.2 |
| C[S@](=O)/N=C\C=C\[N+](=O)[O-] | 5.0 |
| C[S@](=O)/N=C\C=C/[N+](=O)[O-] | 7.1 |